Enthalpies of isomers (calculated, gas phase, 298.15 K)

C12H22O (±0.2 kcal/mol)

isomer,ΔH relative to the lowest isomer listed (kcal/mol)
CC(C)C/C=C/C(=O)CC(C)(C)C,0.0
CC(C)C/C=C\C(=O)CC(C)(C)C,2.0

C13H14O (±0.2 kcal/mol)

isomer,ΔH relative to the lowest isomer listed (kcal/mol)
CC#C[C@H]1CC[C@@H]1Oc1ccccc1,0.0
CC#C[C@H]1CC[C@H]1Oc1ccccc1,1.7

C6H5ClFNO2S (±0.2 kcal/mol)

isomer,ΔH relative to the lowest isomer listed (kcal/mol)
N#COC(=O)[C@]1(Cl)C[C@@H](F)CS1,0.0
N#COC(=O)[C@]1(Cl)C[C@H](F)CS1,0.2

C3H5BrO (±0.2 kcal/mol)

isomer,ΔH relative to the lowest isomer listed (kcal/mol)
CCC(=O)Br,0.0
BrC[C@H]1CO1,34.8

C7H9NO2 (±0.5 kcal/mol)

isomer,ΔH relative to the lowest isomer listed (kcal/mol)
N#CCC(=O)/C=C/CCO,0.0
C#C[C@H](CC=O)CC(N)=O,7.3
C#C/C(CCC(=O)O)=N\C,11.5

C14H20FN3O2S2 (±0.3 kcal/mol)

isomer,ΔH relative to the lowest isomer listed (kcal/mol)
C[C@H]1S[C@H](NC(=O)Nc2[nH]ccc2CCO)[C@@]2(F)SC[C@@]12C,0.0
C[C@H]1S[C@@H](NC(=O)Nc2[nH]ccc2CCO)[C@]2(F)SC[C@]12C,0.8
C[C@H]1S[C@H](NC(=O)Nc2[nH]ccc2CCO)[C@@]2(F)SC[C@]12C,14.7
C[C@H]1S[C@@H](NC(=O)Nc2[nH]ccc2CCO)[C@]2(F)SC[C@@]12C,16.1

C19H24FNO3 (±0.3 kcal/mol)

isomer,ΔH relative to the lowest isomer listed (kcal/mol)
CC(=O)CC(=O)Nc1ccccc1[C@](O)(F)[C@H]1CCC[C@H]2CC[C@H]21,0.0
CC(=O)CC(=O)Nc1ccccc1[C@](O)(F)[C@H]1CCC[C@@H]2CC[C@@H]21,0.3
CC(=O)CC(=O)Nc1ccccc1[C@](O)(F)[C@H]1CCC[C@H]2CC[C@@H]21,2.4
CC(=O)CC(=O)Nc1ccccc1[C@](O)(F)[C@H]1CCC[C@@H]2CC[C@H]21,9.3

C13H15NOS (±0.3 kcal/mol)

isomer,ΔH relative to the lowest isomer listed (kcal/mol)
Nc1ccccc1CC#C[C@H]1CCS[C@@H]1O,0.0
Nc1ccccc1CC#C[C@H]1CCS[C@H]1O,1.0